Bond lengths and angles of COc1ccc(CC(=O)CC(C)(C)C)cc1, calculated (isolated molecules, atoms numbered as in the SMILES, hydrogens last)

bond	length (Å)
C1-O2	1.414
O2-C3	1.359
C3:C4	1.395
C4:C5	1.385
C5:C6	1.396
C6-C7	1.510
C7-C8	1.519
C8=O9	1.212
C8-C10	1.513
C10-C11	1.532
C11-C12	1.528
C11-C13	1.528
C11-C14	1.528
C6:C15	1.391
C15:C16	1.393
C16:C3	1.392

angle	value (degrees)
C1-O2-C3	117.0
O2-C3-C4	115.7
O2-C3-C16	124.5
C4-C3-C16	119.7
C3-C4-C5	120.0
C4-C5-C6	121.1
C5-C6-C7	121.5
C5-C6-C15	118.2
C7-C6-C15	120.2
C6-C7-C8	109.1
C7-C8-O9	120.7
C7-C8-C10	115.2
O9-C8-C10	124.0
C8-C10-C11	118.0